Bond lengths and angles, calculated (gas phase, atoms numbered as in the SMILES, hydrogens last):

CBCc1ccccc1

bond   length (Å)
C1-B2  1.559
B2-C3  1.569
C3-C4  1.515
C4:C5  1.397
C5:C6  1.390
C6:C7  1.391
C7:C8  1.391
C8:C9  1.390
C9:C4  1.397

angle     value (degrees)
C1-B2-C3  122.6
B2-C3-C4  99.1
C3-C4-C5  120.5
C3-C4-C9  120.9
C5-C4-C9  118.5
C4-C5-C6  120.8
C5-C6-C7  120.2
C6-C7-C8  119.6
C7-C8-C9  120.2
C8-C9-C4  120.8

OCCc1ccc(Br)s1

bond    length (Å)
O1-C2   1.413
C2-C3   1.527
C3-C4   1.496
C4:C5   1.368
C5:C6   1.425
C6:C7   1.362
C7-Br8  1.867
C7:S9   1.717
S9:C4   1.726

angle      value (degrees)
O1-C2-C3   112.1
C2-C3-C4   111.7
C3-C4-C5   128.1
C3-C4-S9   121.0
C5-C4-S9   110.7
C4-C5-C6   113.6
C5-C6-C7   111.5
C6-C7-Br8  126.9
C6-C7-S9   112.5
Br8-C7-S9  120.5
C7-S9-C4   91.7

OCc1cccnc1Cc1ccccc1

bond     length (Å)
O1-C2    1.420
C2-C3    1.507
C3:C4    1.390
C4:C5    1.387
C5:C6    1.387
C6:N7    1.335
N7:C8    1.338
C8-C9    1.509
C9-C10   1.511
C10:C11  1.394
C11:C12  1.392
C12:C13  1.390
C13:C14  1.392
C14:C15  1.390
C8:C3    1.403
C15:C10  1.397

angle       value (degrees)
O1-C2-C3    112.5
C2-C3-C4    119.4
C2-C3-C8    122.8
C4-C3-C8    117.8
C3-C4-C5    119.8
C4-C5-C6    118.0
C5-C6-N7    123.5
C6-N7-C8    118.3
N7-C8-C9    115.5
N7-C8-C3    122.7
C9-C8-C3    121.8
C8-C9-C10   112.7
C9-C10-C11  121.0
C9-C10-C15  120.3